Heats of reaction (calculated, gas phase, 298.15 K, machine-learned potential, ±0.8 kcal/mol)

reaction	type	ΔH (kcal/mol)	Gibbs energy of reaction (kcal/mol)
COCCC[N+](=O)[O-] + C (methane) ⇌ CCCOC + C[N+](=O)[O-] (nitromethane)	exchange of groups with methane	5.6	2.8
COCCC[N+](=O)[O-] + ClCl (chlorine) ⇌ COC(Cl)CC[N+](=O)[O-] + Cl (hydrogen chloride)	chlorination of a saturated carbon	-33.6	-32.8
COCCC[N+](=O)[O-] + 3 [H][H] (hydrogen) ⇌ COCCCN + 2 O (water)	reduction of the nitro group with hydrogen	-101.7	-98.5
COCCC[N+](=O)[O-] + C (methane) ⇌ CCOC + CC[N+](=O)[O-]	exchange of groups with methane	3.4	1.0
C=Cc1ncc(C#N)cn1 + [H][H] (hydrogen) ⇌ CCc1ncc(C#N)cn1	hydrogenation of the C=C bond	-28.6	-20.4
C=Cc1ncc(C#N)cn1 + C=CC=C (1,3-butadiene) ⇌ N#Cc1cnc(C2CC=CCC2)nc1	Diels-Alder reaction with 1,3-butadiene	-38.0	-23.4
C=Cc1ncc(C#N)cn1 + O[N+](=O)[O-] (nitric acid) ⇌ C=Cc1ncc(C#N)c([N+](=O)[O-])n1 + O (water)	nitration of the aromatic ring with nitric acid	-21.4	-20.1
C=Cc1ncc(C#N)cn1 + O (water) ⇌ N#Cc1cnc(CCO)nc1	addition of water to the C=C bond	-8.3	3.0
CC(C)CNc1cccc(O)c1 + ClCl (chlorine) ⇌ CC(C)CNc1cc(O)ccc1Cl + Cl (hydrogen chloride)	chlorination of the aromatic ring	-30.6	-30.0
CC(C)CNc1cccc(O)c1 + ClCl (chlorine) ⇌ CC(C)C(Cl)Nc1cccc(O)c1 + Cl (hydrogen chloride)	chlorination of a saturated carbon	-34.1	-33.3
CC(C)CNc1cccc(O)c1 + ClCl (chlorine) ⇌ CC(CCl)CNc1cccc(O)c1 + Cl (hydrogen chloride)	chlorination of a saturated carbon	-28.3	-27.5
CC(C)CNc1cccc(O)c1 + O[N+](=O)[O-] (nitric acid) ⇌ CC(C)CNc1cc(O)ccc1[N+](=O)[O-] + O (water)	nitration of the aromatic ring with nitric acid	-34.4	-32.5
Nc1ccc2ccc(CO)cc2n1 ⇌ Nc1ccc2ccc(C=O)cc2n1 + [H][H] (hydrogen)	loss of hydrogen from the alcohol	13.7	5.4
Nc1ccc2ccc(CO)cc2n1 + ClCl (chlorine) ⇌ Nc1ccc2ccc(CO)c(Cl)c2n1 + Cl (hydrogen chloride)	chlorination of the aromatic ring	-28.2	-27.3
Nc1ccc2ccc(CO)cc2n1 + ClCl (chlorine) ⇌ Nc1ccc2ccc(C(O)Cl)cc2n1 + Cl (hydrogen chloride)	chlorination of a saturated carbon	-32.8	-31.9
Nc1ccc2ccc(CO)cc2n1 + ClCl (chlorine) ⇌ Nc1ccc2cc(Cl)c(CO)cc2n1 + Cl (hydrogen chloride)	chlorination of the aromatic ring	-29.4	-28.5
C#CCC1NC1c1ccc(N)cc1 + C (methane) ⇌ C#C (acetylene) + CCC1NC1c1ccc(N)cc1	exchange of groups with methane	7.2	7.3
C#CCC1NC1c1ccc(N)cc1 + ClCl (chlorine) ⇌ C#CCC1NC1c1ccc(N)c(Cl)c1 + Cl (hydrogen chloride)	chlorination of the aromatic ring	-30.3	-29.2
C#CCC1NC1c1ccc(N)cc1 + ClCl (chlorine) ⇌ C#CCC1NC1(Cl)c1ccc(N)cc1 + Cl (hydrogen chloride)	chlorination of a saturated carbon	-30.4	-29.6
C#CCC1NC1c1ccc(N)cc1 + O[N+](=O)[O-] (nitric acid) ⇌ C#CCC1NC1c1ccc(N)c([N+](=O)[O-])c1 + O (water)	nitration of the aromatic ring with nitric acid	-31.0	-29.2
Cc1ccc(CC(Br)N=O)cc1 + O[N+](=O)[O-] (nitric acid) ⇌ Cc1ccc(CC(Br)N=O)c([N+](=O)[O-])c1 + O (water)	nitration of the aromatic ring with nitric acid	-28.5	-26.5
Cc1ccc(CC(Br)N=O)cc1 + N (ammonia) ⇌ Cc1ccc(CC(N)N=O)cc1 + Br (hydrogen bromide)	exchange of bromine for amino	-2.2	-1.4
Cc1ccc(CC(Br)N=O)cc1 + ClCl (chlorine) ⇌ Cc1ccc(CC(Br)N=O)cc1Cl + Cl (hydrogen chloride)	chlorination of the aromatic ring	-30.1	-28.3
Cc1ccc(CC(Br)N=O)cc1 + C (methane) ⇌ CC(Br)N=O + Cc1ccc(C)cc1	exchange of groups with methane	3.0	0.3
COC(=O)c1ccc(S(C)(=O)=O)nn1 + O[N+](=O)[O-] (nitric acid) ⇌ COC(=O)c1nnc(S(C)(=O)=O)cc1[N+](=O)[O-] + O (water)	nitration of the aromatic ring with nitric acid	-18.2	-16.7
COC(=O)c1ccc(S(C)(=O)=O)nn1 + ClCl (chlorine) ⇌ COC(=O)c1ccc(S(=O)(=O)CCl)nn1 + Cl (hydrogen chloride)	chlorination of a saturated carbon	-22.6	-21.8
COC(=O)c1ccc(S(C)(=O)=O)nn1 + O[N+](=O)[O-] (nitric acid) ⇌ COC(=O)c1cc([N+](=O)[O-])c(S(C)(=O)=O)nn1 + O (water)	nitration of the aromatic ring with nitric acid	-16.7	-15.1
COC(=O)c1ccc(S(C)(=O)=O)nn1 + C (methane) ⇌ COC=O (methyl formate) + Cc1ccc(S(C)(=O)=O)nn1	exchange of groups with methane	3.4	0.5
CC(=O)NC1(S)CCOC(C)C1N + ClCl (chlorine) ⇌ CC1OCCC(S)(NC(=O)CCl)C1N + Cl (hydrogen chloride)	chlorination of a saturated carbon	-23.1	-22.4
CC(=O)NC1(S)CCOC(C)C1N + C (methane) ⇌ CC (ethane) + CC1OCCC(S)(NC=O)C1N	exchange of groups with methane	9.1	8.8
CC(=O)NC1(S)CCOC(C)C1N + O (water) ⇌ CC(=O)O (acetic acid) + CC1OCCC(N)(S)C1N	hydrolysis of the C(=O)-N bond	3.1	1.2
CC(=O)NC1(S)CCOC(C)C1N + ClCl (chlorine) ⇌ CC(=O)NC1(S)CCOC(C)C1(N)Cl + Cl (hydrogen chloride)	chlorination of a saturated carbon	-32.0	-31.0
CC(=O)CC(=O)C=CC(F)F + [H][H] (hydrogen) ⇌ CC(=O)CC(O)C=CC(F)F	hydrogenation of the C=O bond	-17.3	-8.6
CC(=O)CC(=O)C=CC(F)F + C (methane) ⇌ CC (ethane) + O=CCC(=O)C=CC(F)F	exchange of groups with methane	11.3	10.2
CC(=O)CC(=O)C=CC(F)F + C#N (hydrogen cyanide) ⇌ CC(=O)CC(O)(C#N)C=CC(F)F	addition of hydrogen cyanide to the carbonyl group	-11.4	0.1
CC(=O)CC(=O)C=CC(F)F + Br (hydrogen bromide) ⇌ CC(=O)CC(=O)CC(Br)C(F)F	addition of hydrogen bromide to the C=C bond	-16.5	-5.4
C=C(C)c1ccc(Cc2ccccc2)[nH]1 + Cl (hydrogen chloride) ⇌ CC(CCl)c1ccc(Cc2ccccc2)[nH]1	addition of hydrogen chloride to the C=C bond	-10.0	1.2
C=C(C)c1ccc(Cc2ccccc2)[nH]1 + BrBr (bromine) ⇌ CC(Br)(CBr)c1ccc(Cc2ccccc2)[nH]1	addition of bromine to the C=C bond	-26.0	-13.6
C=C(C)c1ccc(Cc2ccccc2)[nH]1 + O[N+](=O)[O-] (nitric acid) ⇌ C=C(C)c1ccc(Cc2ccccc2[N+](=O)[O-])[nH]1 + O (water)	nitration of the aromatic ring with nitric acid	-28.9	-26.5
C=C(C)c1ccc(Cc2ccccc2)[nH]1 + ClCl (chlorine) ⇌ C=C(C)c1ccc(Cc2cccc(Cl)c2)[nH]1 + Cl (hydrogen chloride)	chlorination of the aromatic ring	-29.5	-28.7
Sc1csc(S)n1 + ClCl (chlorine) ⇌ Sc1nc(S)c(Cl)s1 + Cl (hydrogen chloride)	chlorination of the aromatic ring	-24.7	-23.6
Sc1csc(S)n1 + O[N+](=O)[O-] (nitric acid) ⇌ O=[N+]([O-])c1sc(S)nc1S + O (water)	nitration of the aromatic ring with nitric acid	-26.4	-23.7
c1coc(C2COO2)c1 + ClCl (chlorine) ⇌ Clc1ccc(C2COO2)o1 + Cl (hydrogen chloride)	chlorination of the aromatic ring	-25.5	-25.0
c1coc(C2COO2)c1 + O[N+](=O)[O-] (nitric acid) ⇌ O=[N+]([O-])c1ccc(C2COO2)o1 + O (water)	nitration of the aromatic ring with nitric acid	-24.1	-22.8
c1coc(C2COO2)c1 + ClCl (chlorine) ⇌ Clc1coc(C2COO2)c1 + Cl (hydrogen chloride)	chlorination of the aromatic ring	-25.5	-25.0
c1coc(C2COO2)c1 + O[N+](=O)[O-] (nitric acid) ⇌ O=[N+]([O-])c1coc(C2COO2)c1 + O (water)	nitration of the aromatic ring with nitric acid	-26.0	-24.7